Vibrations (computed, gas phase, harmonic)

C=CC/C=C\O[C@@H](C=C)C(=O)OC, C10H14O3:

Harmonic vibrations (cm^-1): 20, 36, 45, 54, 84, 94, 128, 148, 165, 191, 238, 262, 269, 338, 344, 422, 452, 535, 563, 578, 658, 687, 695, 777, 806, 885, 906, 933, 943, 954, 957, 981, 1002, 1021, 1021, 1050, 1065, 1112, 1162, 1185, 1188, 1221, 1253, 1280, 1290, 1309, 1318, 1320, 1326, 1365, 1433, 1446, 1456, 1479, 1482, 1497, 1506, 1689, 1695, 1721, 1791, 3015, 3038, 3066, 3096, 3139, 3144, 3150, 3152, 3163, 3180, 3185, 3187, 3233, 3260
Zero-point energy: 139.9 kcal/mol
Entropy at 298.15 K (vibrations below 60 cm^-1 counted as 60): 513.6 J/(mol K)
Rotational constants (GHz): 1.081, 0.508, 0.411

C=CC/C=C/O[C@@H](C=C)C1CCC1, C12H18O:

Harmonic vibrations (cm^-1): 33, 39, 68, 80, 86, 108, 134, 157, 178, 230, 278, 306, 322, 344, 406, 443, 488, 549, 570, 629, 656, 703, 784, 811, 826, 905, 912, 922, 934, 938, 942, 946, 965, 966, 996, 1007, 1018, 1024, 1055, 1070, 1108, 1141, 1167, 1186, 1203, 1207, 1241, 1248, 1258, 1261, 1273, 1289, 1302, 1314, 1322, 1326, 1341, 1362, 1387, 1405, 1450, 1462, 1477, 1483, 1490, 1517, 1690, 1692, 1710, 3006, 3012, 3046, 3053, 3057, 3066, 3070, 3118, 3126, 3137, 3139, 3141, 3152, 3156, 3183, 3200, 3234, 3238
Zero-point energy: 170.5 kcal/mol
Entropy at 298.15 K (vibrations below 60 cm^-1 counted as 60): 501.8 J/(mol K)
Rotational constants (GHz): 1.679, 0.368, 0.324

C=CC/C=C\O[C@@H](C=C)C1CCC1, C12H18O:

Harmonic vibrations (cm^-1): 15, 20, 63, 65, 82, 94, 112, 148, 201, 245, 253, 287, 321, 368, 426, 501, 541, 562, 599, 660, 677, 731, 750, 778, 815, 899, 911, 921, 930, 932, 941, 946, 959, 969, 986, 993, 1017, 1019, 1043, 1051, 1077, 1109, 1151, 1172, 1194, 1206, 1249, 1256, 1260, 1261, 1275, 1280, 1286, 1312, 1313, 1325, 1336, 1369, 1393, 1437, 1450, 1456, 1482, 1485, 1491, 1518, 1689, 1691, 1720, 2981, 3038, 3059, 3066, 3070, 3075, 3088, 3118, 3130, 3139, 3140, 3148, 3149, 3161, 3164, 3195, 3234, 3249
Zero-point energy: 170.5 kcal/mol
Entropy at 298.15 K (vibrations below 60 cm^-1 counted as 60): 505.9 J/(mol K)
Rotational constants (GHz): 1.136, 0.418, 0.367